Tautomeric equilibria (computed, gas phase, 298.15 K, machine-learned potential, ±0.6 kcal/mol)

tautomer A,tautomer B,ΔH (A to B) (kcal/mol),ΔG (A to B) (kcal/mol)
NC(=O)c1coc(C(=O)O)n1,N=C(O)c1coc(C(=O)O)n1,12.4,12.9
NC(=O)C(Nc1cccs1)C(=O)O,N=C(O)C(Nc1cccs1)C(=O)O,17.3,16.6
NC(=O)C(Nc1cccs1)C(=O)O,N=C(O)C(Nc1cccs1)=C(O)O,22.4,22.7
NC(=O)C(Nc1cccs1)C(=O)O,N=C(O)C(=Nc1cccs1)C(O)O,31.5,31.5
NC(=O)C(Nc1cccs1)C(=O)O,N=C(O)C(N=C1CC=CS1)C(=O)O,24.8,24.1